Conformers, computed (gas phase, atoms numbered as in the SMILES, hydrogens last, machine-learned potential, ±0.4 kJ/mol)

**COCCSSCCC(C)=O**

conformer	shape	energy above the lowest (kJ/mol)
1	C1-O2-C3-C4 -179°; O2-C3-C4-S5 66°; C3-C4-S5-S6 -102°; C4-S5-S6-C7 81°; S5-S6-C7-C8 52°	0.00
2	C1-O2-C3-C4 177°; O2-C3-C4-S5 60°; C3-C4-S5-S6 56°; C4-S5-S6-C7 -94°; S5-S6-C7-C8 170°	2.30
3	C1-O2-C3-C4 178°; O2-C3-C4-S5 -179°; C3-C4-S5-S6 71°; C4-S5-S6-C7 85°; S5-S6-C7-C8 67°	2.95
4	C1-O2-C3-C4 180°; O2-C3-C4-S5 -179°; C3-C4-S5-S6 -74°; C4-S5-S6-C7 94°; S5-S6-C7-C8 50°	2.98
5	C1-O2-C3-C4 -178°; O2-C3-C4-S5 -175°; C3-C4-S5-S6 -71°; C4-S5-S6-C7 94°; S5-S6-C7-C8 62°	4.14

**COCCSSCCF**

conformer	shape	energy above the lowest (kJ/mol)
1	C1-O2-C3-C4 -178°; O2-C3-C4-S5 -58°; C3-C4-S5-S6 -56°; C4-S5-S6-C7 93°; S5-S6-C7-C8 72°	0.00
2	C1-O2-C3-C4 -178°; O2-C3-C4-S5 69°; C3-C4-S5-S6 -102°; C4-S5-S6-C7 88°; S5-S6-C7-C8 69°	0.15
3	C1-O2-C3-C4 -177°; O2-C3-C4-S5 -65°; C3-C4-S5-S6 -64°; C4-S5-S6-C7 111°; S5-S6-C7-C8 -63°	0.17
4	C1-O2-C3-C4 -178°; O2-C3-C4-S5 -175°; C3-C4-S5-S6 -69°; C4-S5-S6-C7 95°; S5-S6-C7-C8 69°	2.51
5	C1-O2-C3-C4 177°; O2-C3-C4-S5 -68°; C3-C4-S5-S6 105°; C4-S5-S6-C7 -84°; S5-S6-C7-C8 -60°	3.55

**COCCSSCN(C)C**

conformer	shape	energy above the lowest (kJ/mol)
1	C1-O2-C3-C4 -180°; O2-C3-C4-S5 -60°; C3-C4-S5-S6 -58°; C4-S5-S6-C7 92°; S5-S6-C7-N8 94°	0.00
2	C1-O2-C3-C4 -70°; O2-C3-C4-S5 -63°; C3-C4-S5-S6 92°; C4-S5-S6-C7 -96°; S5-S6-C7-N8 -91°	4.07
3	C1-O2-C3-C4 -175°; O2-C3-C4-S5 68°; C3-C4-S5-S6 70°; C4-S5-S6-C7 89°; S5-S6-C7-N8 93°	4.91
4	C1-O2-C3-C4 180°; O2-C3-C4-S5 -65°; C3-C4-S5-S6 -171°; C4-S5-S6-C7 -93°; S5-S6-C7-N8 -94°	7.63
5	C1-O2-C3-C4 116°; O2-C3-C4-S5 -66°; C3-C4-S5-S6 -85°; C4-S5-S6-C7 97°; S5-S6-C7-N8 -78°	13.36

**COCCSSCNC(C)=O**

conformer	shape	energy above the lowest (kJ/mol)
1	C1-O2-C3-C4 66°; O2-C3-C4-S5 51°; C3-C4-S5-S6 63°; C4-S5-S6-C7 -87°; S5-S6-C7-N8 -26°; hydrogen bond N8-H···O2 2.07 Å	0.00
2	C1-O2-C3-C4 -173°; O2-C3-C4-S5 -179°; C3-C4-S5-S6 -66°; C4-S5-S6-C7 94°; S5-S6-C7-N8 -165°	5.55
3	C1-O2-C3-C4 175°; O2-C3-C4-S5 -69°; C3-C4-S5-S6 -72°; C4-S5-S6-C7 -85°; S5-S6-C7-N8 -63°	6.31